# Electron affinities of radicals, calculated (gas phase, 298.15 K, ±2 kJ/mol)

radical: anion, electron affinity (kJ/mol)
[O]C(=O)CC(CB(O)O)C(=O)O: O=C([O-])CC(CB(O)O)C(=O)O, 410.4
O=C(O)[CH]C(CB(O)O)C(=O)O: O=C(O)[CH-]C(CB(O)O)C(=O)O, 253.5
O=C(O)C[C](CB(O)O)C(=O)O: O=C(O)C[C-](CB(O)O)C(=O)O, 240.7
[O]B(O)CC(CC(=O)O)C(=O)O: O=C(O)CC(CB([O-])O)C(=O)O, 346.6
[O]C(=O)C(CB(O)O)CC(=O)O: O=C(O)CC(CB(O)O)C(=O)[O-], 464.6
O=C(O)[CH]C(CC(=O)O)C(=O)O: O=C(O)[CH-]C(CC(=O)O)C(=O)O, 263.5
O=C(O)C[C](CC(=O)O)C(=O)O: O=C(O)C[C-](CC(=O)O)C(=O)O, 280.2
[O]C(=O)C(CC(=O)O)CC(=O)O: O=C(O)CC(CC(=O)O)C(=O)[O-], 432.5